# Calculated bond lengths and angles (isolated molecules, atoms numbered as in the SMILES, hydrogens last)

## C=C(N)CO/C=C\NC(C)=O

bond	length (Å)
C1=C2	1.338
C2-N3	1.391
C2-C4	1.500
C4-O5	1.428
O5-C6	1.372
C6=C7	1.333
C7-N8	1.393
N8-C9	1.368
C9-C10	1.507
C9=O11	1.216
C1-H12	1.081
C1-H13	1.078
N3-H14	1.008
N3-H15	1.007
C4-H16	1.090
C4-H17	1.088
C6-H18	1.080
C7-H19	1.076
N8-H20	1.004
C10-H21	1.087
C10-H22	1.088
C10-H23	1.088

angle	value (degrees)
C1-C2-N3	125.2
C1-C2-C4	121.4
N3-C2-C4	113.2
C2-C4-O5	111.9
C4-O5-C6	113.9
O5-C6-C7	119.6
C6-C7-N8	121.8
C7-N8-C9	122.3
N8-C9-C10	115.3
N8-C9-O11	122.3
C10-C9-O11	122.5

## C=C(N)CO/C=C/O

bond	length (Å)
C1=C2	1.338
C2-N3	1.389
C2-C4	1.505
C4-O5	1.420
O5-C6	1.369
C6=C7	1.335
C7-O8	1.372
C1-H9	1.081
C1-H10	1.079
N3-H11	1.008
N3-H12	1.006
C4-H13	1.092
C4-H14	1.089
C6-H15	1.082
C7-H16	1.077
O8-H17	0.960

angle	value (degrees)
C1-C2-N3	125.2
C1-C2-C4	121.4
N3-C2-C4	113.2
C2-C4-O5	113.1
C4-O5-C6	116.7
O5-C6-C7	127.5
C6-C7-O8	123.7

## C=C(N)CO/C=C\O

bond	length (Å)
C1=C2	1.338
C2-N3	1.391
C2-C4	1.501
C4-O5	1.427
O5-C6	1.377
C6=C7	1.332
C7-O8	1.361
C1-H9	1.078
C1-H10	1.081
N3-H11	1.006
N3-H12	1.008
C4-H13	1.090
C4-H14	1.088
C6-H15	1.079
C7-H16	1.076
O8-H17	0.963

angle	value (degrees)
C1-C2-N3	125.2
C1-C2-C4	121.5
N3-C2-C4	113.2
C2-C4-O5	111.7
C4-O5-C6	113.8
O5-C6-C7	118.4
C6-C7-O8	123.6